Computed conformers of Nc1cccc(/N=C\[C@@]2(OC(F)(F)F)CSCS2)c1 (gas phase, atoms numbered as in the SMILES, hydrogens last, ±0.4 kJ/mol)

conformer: shape | ΔE (kJ/mol)
- 1: H20-N1-C2-C3 -159°; C5-C6-N7-C8 -112°; N7-C8-C9-O10 -74°; C8-C9-O10-C11 -68°; C9-O10-C11-F12 36° | 0.0
- 2: H20-N1-C2-C3 26°; C5-C6-N7-C8 89°; N7-C8-C9-O10 159°; C8-C9-O10-C11 -75°; C9-O10-C11-F12 154° | 2.6
- 3: H20-N1-C2-C3 26°; C5-C6-N7-C8 -97°; N7-C8-C9-O10 162°; C8-C9-O10-C11 -75°; C9-O10-C11-F12 154° | 3.6
- 4: H20-N1-C2-C3 -26°; C5-C6-N7-C8 72°; N7-C8-C9-O10 27°; C8-C9-O10-C11 77°; C9-O10-C11-F12 81° | 7.3
- 5: H20-N1-C2-C3 26°; C5-C6-N7-C8 -117°; N7-C8-C9-O10 25°; C8-C9-O10-C11 77°; C9-O10-C11-F12 82° | 7.5